Computed isomers (gas phase, 298.15 K)

**C5H7FO2 (±0.8 kJ/mol)**

| isomer | ΔH relative to the lowest isomer listed (kJ/mol) |
| --- | --- |
| CC(=O)O/C(C)=C\F | 0.0 |
| CC(=O)O/C(C)=C/F | 0.1 |

**C9H11N3O2 (±3 kJ/mol)**

| isomer | ΔH relative to the lowest isomer listed (kJ/mol) |
| --- | --- |
| CC(=O)Nc1cc(N)cc(C(N)=O)c1 | 0.0 |
| NC(=O)CC(=O)Nc1cccc(N)c1 | 2.9 |
| NC(=O)CNc1cccc(C(N)=O)c1 | 17.1 |
| NCc1ccc(C(N)=O)c(C(N)=O)c1 | 18.5 |
| NCC(=O)Nc1cccc(C(N)=O)c1 | 21.6 |